Electron affinities of radicals, computed (isolated molecules, 298.15 K, from a machine-learned potential, ±0.6 kcal/mol):

radical,anion,electron affinity (kcal/mol)
[O]C(=O)C(O)C(=O)OCO,O=C([O-])C(O)C(=O)OCO,101.5
O=C(O)[C](O)C(=O)OCO,O=C(O)[C-](O)C(=O)OCO,62.7
O=C([N]Cc1ccccc1)Nc1ccc(F)cc1,O=C([N-]Cc1ccccc1)Nc1ccc(F)cc1,69.0
O=C([N]c1ccc(F)cc1)NCc1ccccc1,O=C([N-]c1ccc(F)cc1)NCc1ccccc1,63.0